Heats of reaction, calculated (gas phase, 298.15 K, ±3 kJ/mol)

reaction: heat of reaction (kJ/mol) | Gibbs energy of reaction (kJ/mol)
O=[N+]([O-])C[SiH3] + ClCl -> O=[N+]([O-])C([SiH3])Cl + Cl: -95 | -93
O=[N+]([O-])C[SiH3] + 3 [H][H] -> NC[SiH3] + 2 O: -425 | -409
O=[N+]([O-])Cc1ccco1 + ClCl -> O=[N+]([O-])Cc1ccc(Cl)o1 + Cl: -109 | -106
O=[N+]([O-])Cc1ccco1 + O[N+](=O)[O-] -> O=[N+]([O-])Cc1cc([N+](=O)[O-])co1 + O: -110 | -103
C#CC1CCCC(F)N1 + ClCl -> C#CC1CCC(Cl)C(F)N1 + Cl: -121 | -119
C#CC1CCCC(F)N1 + C -> C#C + CC1CCCC(F)N1: 17 | 18